Conformers, computed (gas phase, atoms numbered as in the SMILES, hydrogens last, from a machine-learned potential, ±0.004 eV):

CC(C)[C@H]1CC[C@H]1c1cccs1

| conformer | shape | ΔE (eV) |
| --- | --- | --- |
| 1 | C1-C2-C4-C5 -176°; C6-C7-C8-C9 -149° | 0.000 |
| 2 | C1-C2-C4-C5 62°; C6-C7-C8-C9 29° | 0.047 |
| 3 | C1-C2-C4-C5 77°; C6-C7-C8-C9 162° | 0.098 |
| 4 | C1-C2-C4-C5 89°; C6-C7-C8-C9 -176° | 0.122 |
| 5 | C1-C2-C4-C5 -50°; C6-C7-C8-C9 -160° | 0.133 |

CC(C)[C@H]1CC[C@@H]1c1cccs1

| conformer | shape | ΔE (eV) |
| --- | --- | --- |
| 1 | C1-C2-C4-C5 65°; C6-C7-C8-C9 118° | 0.000 |
| 2 | C1-C2-C4-C5 66°; C6-C7-C8-C9 -100° | 0.033 |
| 3 | C1-C2-C4-C5 180°; C6-C7-C8-C9 125° | 0.063 |
| 4 | C1-C2-C4-C5 -52°; C6-C7-C8-C9 137° | 0.068 |
| 5 | C1-C2-C4-C5 -58°; C6-C7-C8-C9 3° | 0.079 |

CC(C)[C@H]1CC[C@H]1c1ccncc1

| conformer | shape | ΔE (eV) |
| --- | --- | --- |
| 1 | C1-C2-C4-C5 -177°; C6-C7-C8-C9 -150° | 0.000 |
| 2 | C1-C2-C4-C5 -48°; C6-C7-C8-C9 -18° | 0.062 |
| 3 | C1-C2-C4-C5 87°; C6-C7-C8-C9 -171° | 0.117 |
| 4 | C1-C2-C4-C5 -51°; C6-C7-C8-C9 -158° | 0.136 |
| 5 | C1-C2-C4-C5 179°; C6-C7-C8-C9 3° | 0.145 |

C[C@H]1CC[C@H]1C(C)(C)C

| conformer | shape | ΔE (eV) |
| --- | --- | --- |
| 1 | C4-C5-C6-C7 174° | 0.000 |
| 2 | C4-C5-C6-C7 172° | 0.046 |

C[C@H]1CC[C@H]1C(N)=O

| conformer | shape | ΔE (eV) |
| --- | --- | --- |
| 1 | C4-C5-C6-N7 -160°; C5-C6-N7-H18 8° | 0.000 |
| 2 | C4-C5-C6-N7 -166°; C5-C6-N7-H18 -179° | 0.010 |
| 3 | C4-C5-C6-N7 -20°; C5-C6-N7-H18 -6° | 0.036 |
| 4 | C4-C5-C6-N7 11°; C5-C6-N7-H18 -176° | 0.073 |

C[C@H]1CC[C@@H]1C1CC1

| conformer | shape | ΔE (eV) |
| --- | --- | --- |
| 1 | C4-C5-C6-C7 163° | 0.000 |
| 2 | C4-C5-C6-C7 -137° | 0.029 |
| 3 | C4-C5-C6-C7 95° | 0.067 |
| 4 | C4-C5-C6-C7 -24° | 0.082 |
| 5 | C4-C5-C6-C7 -149° | 0.086 |